Enthalpies of isomers, computed (gas phase, 298.15 K, ±1.2 kJ/mol)

C5H11ClOS:

isomer: enthalpy above the lowest of these (kJ/mol)
OCCCSCCCl: 0.0
COC[C@H](Cl)CSC: 35.0

C6H10O3:

O=C(/C=C\O)CCCO: 0.0
O=C(/C=C/O)CCCO: 34.7